# Calculated molecules in contact (gas phase, best geometry found, against the relaxed molecules far apart, machine-learned potential, ±0.4 kJ/mol)

pair,interaction energy (kJ/mol),closest contact
CO[SiH2][SiH3] with S (hydrogen sulfide),-13,O···H 2.19 Å
CC(N)=C=O with CCl (chloromethane),-16,O···H 2.64 Å
C#CCC=C=C with Fc1ccccc1 (fluorobenzene),-19,H···F 2.60 Å